**Conformers of N#CCOC(=N)Cc1ccc([N+](=O)[O-])cc1, computed (gas phase, atoms numbered as in the SMILES, hydrogens last, ±0.1 kcal/mol)**

conformer	shape	energy above the lowest (kcal/mol)
1	C2-C3-O4-C5 -75°; C3-O4-C5-N6 -3°; O4-C5-C7-C8 179°; C5-C7-C8-C9 -99°; C10-C11-N12-O13 -2°	0.00
2	C2-C3-O4-C5 179°; C3-O4-C5-N6 0°; O4-C5-C7-C8 -179°; C5-C7-C8-C9 89°; C10-C11-N12-O13 -178°	0.10
3	C2-C3-O4-C5 -73°; C3-O4-C5-N6 -7°; O4-C5-C7-C8 -67°; C5-C7-C8-C9 -32°; C10-C11-N12-O13 179°	0.76
4	C2-C3-O4-C5 -178°; C3-O4-C5-N6 -2°; O4-C5-C7-C8 -71°; C5-C7-C8-C9 -96°; C10-C11-N12-O13 0°	1.01
5	C2-C3-O4-C5 76°; C3-O4-C5-N6 0°; O4-C5-C7-C8 -67°; C5-C7-C8-C9 -79°; C10-C11-N12-O13 0°	1.15